Bond dissociation enthalpies, calculated (gas phase, 298.15 K, ±0.02 eV)

CCCC(=O)CS(C)(=O)=O:

bond	radicals formed	bond dissociation enthalpy (eV)
C-S	[CH2]C(=O)CCC + C[S](=O)=O	2.861
C-S	CCCC(=O)C[S](=O)=O + methyl radical, [CH3]	3.217
C-C	ethyl radical, [CH2]C + [CH2]C(=O)CS(C)(=O)=O	3.634
C-C	CCC[C]=O + [CH2]S(C)(=O)=O	3.739
C-C	[CH2]CC + CS(=O)(=O)C[C]=O	3.815
C-C	methyl radical, [CH3] + [CH2]CC(=O)CS(C)(=O)=O	3.894
C-H	CC[CH]C(=O)CS(C)(=O)=O + hydrogen atom, [H]	3.958
C-H	C[CH]CC(=O)CS(C)(=O)=O + hydrogen atom, [H]	4.302
C-H	CCCC(=O)[CH]S(C)(=O)=O + hydrogen atom, [H]	4.312
C-H	[CH2]CCC(=O)CS(C)(=O)=O + hydrogen atom, [H]	4.405
C-H	[CH2]S(=O)(=O)CC(=O)CCC + hydrogen atom, [H]	4.537

O=C(O)c1cc2ccc(C3CC3)cc2o1:

bond	radicals formed	bond dissociation enthalpy (eV)
C-H	O=C(O)c1cc2ccc([C]3CC3)cc2o1 + hydrogen atom, [H]	4.178
C-H	O=C(O)c1cc2ccc(C3[CH]C3)cc2o1 + hydrogen atom, [H]	4.693
C-O	O=[C]c1cc2ccc(C3CC3)cc2o1 + hydroxyl radical, [OH]	4.704
O-H	[O]C(=O)c1cc2ccc(C3CC3)cc2o1 + hydrogen atom, [H]	4.785
C-C	O=[C]O + [c]1cc2ccc(C3CC3)cc2o1	4.860
C-H	O=C(O)c1cc2c[c]c(C3CC3)cc2o1 + hydrogen atom, [H]	4.887
C-C	O=C(O)c1cc2cc[c]cc2o1 + [CH]1CC1	4.905
C-H	O=C(O)c1cc2[c]cc(C3CC3)cc2o1 + hydrogen atom, [H]	4.924
C-H	O=C(O)c1cc2ccc(C3CC3)[c]c2o1 + hydrogen atom, [H]	4.987
C-H	O=C(O)c1[c]c2ccc(C3CC3)cc2o1 + hydrogen atom, [H]	5.240

CC(=O)c1cncc(C(N)=O)c1:

bond	radicals formed	bond dissociation enthalpy (eV)
C-C	methyl radical, [CH3] + NC(=O)c1cncc([C]=O)c1	3.737
C-H	[CH2]C(=O)c1cncc(C(N)=O)c1 + hydrogen atom, [H]	4.189
C-C	acetyl radical, C[C]=O + NC(=O)c1c[c]cnc1	4.234
C-N	CC(=O)c1cncc([C]=O)c1 + amino radical, [NH2]	4.303
C-C	CC(=O)c1c[c]cnc1 + N[C]=O	4.347
C-H	CC(=O)c1cn[c]c(C(N)=O)c1 + hydrogen atom, [H]	4.553
C-H	CC(=O)c1[c]ncc(C(N)=O)c1 + hydrogen atom, [H]	4.619
C-H	CC(=O)c1[c]c(C(N)=O)cnc1 + hydrogen atom, [H]	4.800
N-H	CC(=O)c1cncc(C([NH])=O)c1 + hydrogen atom, [H]	4.834

CC(=O)NC1CCC(=O)C(O)C1:

bond	radicals formed	bond dissociation enthalpy (eV)
C-H	CC(=O)NC1CCC(=O)[C](O)C1 + hydrogen atom, [H]	3.413
C-C	methyl radical, [CH3] + O=[C]NC1CCC(=O)C(O)C1	3.853
C-O	CC(=O)NC1C[CH]C(=O)CC1 + hydroxyl radical, [OH]	3.901
C-H	CC(=O)NC1C[CH]C(=O)C(O)C1 + hydrogen atom, [H]	4.016
C-H	CC(=O)N[C]1CCC(=O)C(O)C1 + hydrogen atom, [H]	4.117
C-N	CC([NH])=O + O=C1CC[CH]CC1O	4.161
C-N	acetyl radical, C[C]=O + [NH]C1CCC(=O)C(O)C1	4.185
C-H	[CH2]C(=O)NC1CCC(=O)C(O)C1 + hydrogen atom, [H]	4.270
C-H	CC(=O)NC1[CH]CC(=O)C(O)C1 + hydrogen atom, [H]	4.340
C-H	CC(=O)NC1[CH]C(O)C(=O)CC1 + hydrogen atom, [H]	4.357
O-H	CC(=O)NC1CCC(=O)C([O])C1 + hydrogen atom, [H]	4.587
N-H	CC(=O)[N]C1CCC(=O)C(O)C1 + hydrogen atom, [H]	4.677

trifluoromethylcyclobutane, FC(F)(F)C1CCC1:

bond	radicals formed	bond dissociation enthalpy (eV)
C-H	FC(F)(F)C1C[CH]C1 + hydrogen atom, [H]	4.349
C-H	FC(F)(F)C1[CH]CC1 + hydrogen atom, [H]	4.375
C-H	FC(F)(F)[C]1CCC1 + hydrogen atom, [H]	4.407
C-C	F[C](F)F + [CH]1CCC1	4.449
C-F	fluorine atom, [F] + F[C](F)C1CCC1	5.522

C#Cc1cc2cccc(C(C)C)c2[nH]1:

bond	radicals formed	bond dissociation enthalpy (eV)
C-C	C#Cc1cc2cccc([CH]C)c2[nH]1 + methyl radical, [CH3]	3.274
C-H	C#Cc1cc2cccc([C](C)C)c2[nH]1 + hydrogen atom, [H]	3.778
N-H	C#CC1=Cc2cccc(C(C)C)c2[N]1 + hydrogen atom, [H]	3.989
C-H	C#Cc1cc2cccc(C([CH2])C)c2[nH]1 + hydrogen atom, [H]	4.362
C-C	C#Cc1cc2ccc[c]c2[nH]1 + isopropyl radical, C[CH]C	4.423
C-H	C#Cc1cc2cc[c]c(C(C)C)c2[nH]1 + hydrogen atom, [H]	4.863
C-H	C#Cc1cc2c[c]cc(C(C)C)c2[nH]1 + hydrogen atom, [H]	4.896
C-H	C#Cc1cc2[c]ccc(C(C)C)c2[nH]1 + hydrogen atom, [H]	4.921
C-H	C#Cc1[c]c2cccc(C(C)C)c2[nH]1 + hydrogen atom, [H]	5.222
C-H	[C]#Cc1cc2cccc(C(C)C)c2[nH]1 + hydrogen atom, [H]	5.310
C-C	[C]#C + CC(C)c1cccc2c[c][nH]c12	6.378

C=CC(CC(=O)O)OC(C)=N:

bond	radicals formed	bond dissociation enthalpy (eV)
C-O	C=C[CH]CC(=O)O + CC(=N)[O]	2.814
C-C	C=C[CH]OC(C)=N + [CH2]C(=O)O	2.999
C-H	C=C[C](CC(=O)O)OC(C)=N + hydrogen atom, [H]	3.528
C-C	[CH2]C(C=C)OC(C)=N + O=[C]O	4.026
C-C	C=CC(CC(=O)O)O[C]=N + methyl radical, [CH3]	4.092
C-H	C=CC([CH]C(=O)O)OC(C)=N + hydrogen atom, [H]	4.108
C-H	[CH2]C(=N)OC(C=C)CC(=O)O + hydrogen atom, [H]	4.146
N-H	C=CC(CC(=O)O)OC(C)=[N] + hydrogen atom, [H]	4.238
C-O	C=CC([O])CC(=O)O + C[C]=N	4.244
C-C	vinyl radical, [CH]=C + CC(=N)O[CH]CC(=O)O	4.255
C-O	C=CC(C[C]=O)OC(C)=N + hydroxyl radical, [OH]	4.712
O-H	C=CC(CC([O])=O)OC(C)=N + hydrogen atom, [H]	4.714
C-H	C=[C]C(CC(=O)O)OC(C)=N + hydrogen atom, [H]	4.721
C-H	[CH]=CC(CC(=O)O)OC(C)=N + hydrogen atom, [H]	4.814